Computed reaction enthalpies from bond strengths (isolated molecules, 298.15 K, bond dissociation enthalpies in kcal/mol, ±0.5 kcal/mol)

[N-]=[N+]=NC(=O)CB(O)O + chloromethane, CCl -> methyl azide, CN=[N+]=[N-] + O=C(Cl)CB(O)O
Broken: N-C in [N-]=[N+]=NC(=O)CB(O)O 76.5, C-Cl in chloromethane, CCl 83.6
Formed: N-C in methyl azide, CN=[N+]=[N-] 71.0, C-Cl in O=C(Cl)CB(O)O 84.3
ΔH = 160.1 - 155.3 = 4.8 kcal/mol